Tautomers (computed, gas phase, 298.15 K, ±0.02 eV)

tautomer A: tautomer B, ΔH (A to B) (eV), ΔG (A to B) (eV)
C#CC=C(O)OCC1CC1: C#CCC(=O)OCC1CC1, -0.769, -0.792